# Heats of reaction, computed (gas phase, 298.15 K, from a machine-learned potential, ±3 kJ/mol)

{"reaction": "CP(C)(=O)c1ccccn1 (2-dimethylphosphorylpyridine) + ClCl (chlorine) -> CP(=O)(CCl)c1ccccn1 + Cl (hydrogen chloride)", "type": "chlorination of a saturated carbon", "heat_of_reaction_kj_per_mol": -97, "delta_g_kj_per_mol": -95}
{"reaction": "CP(C)(=O)c1ccccn1 (2-dimethylphosphorylpyridine) + O[N+](=O)[O-] (nitric acid) -> CP(C)(=O)c1ncccc1[N+](=O)[O-] + O (water)", "type": "nitration of the aromatic ring with nitric acid", "heat_of_reaction_kj_per_mol": -90, "delta_g_kj_per_mol": -83}
{"reaction": "CP(C)(=O)c1ncccc1CN + O[N+](=O)[O-] (nitric acid) -> CP(C)(=O)c1nccc([N+](=O)[O-])c1CN + O (water)", "type": "nitration of the aromatic ring with nitric acid", "heat_of_reaction_kj_per_mol": -104, "delta_g_kj_per_mol": -97}
{"reaction": "CP(C)(=O)c1ncccc1CN + ClCl (chlorine) -> CP(C)(=O)c1ncc(Cl)cc1CN + Cl (hydrogen chloride)", "type": "chlorination of the aromatic ring", "heat_of_reaction_kj_per_mol": -120, "delta_g_kj_per_mol": -118}
{"reaction": "CP(C)c1cccnc1 (3-dimethylphosphinopyridine) + ClCl (chlorine) -> CP(C)c1cncc(Cl)c1 + Cl (hydrogen chloride)", "type": "chlorination of the aromatic ring", "heat_of_reaction_kj_per_mol": -120, "delta_g_kj_per_mol": -118}
{"reaction": "CP(C)c1cccnc1 (3-dimethylphosphinopyridine) + ClCl (chlorine) -> CP(C)c1cnccc1Cl + Cl (hydrogen chloride)", "type": "chlorination of the aromatic ring", "heat_of_reaction_kj_per_mol": -123, "delta_g_kj_per_mol": -119}
{"reaction": "CP(C)c1cccnc1F + ClCl (chlorine) -> CP(C)c1c(Cl)ccnc1F + Cl (hydrogen chloride)", "type": "chlorination of the aromatic ring", "heat_of_reaction_kj_per_mol": -112, "delta_g_kj_per_mol": -110}
{"reaction": "CP(C)c1cccnc1F + ClCl (chlorine) -> CP(C)c1cc(Cl)cnc1F + Cl (hydrogen chloride)", "type": "chlorination of the aromatic ring", "heat_of_reaction_kj_per_mol": -115, "delta_g_kj_per_mol": -113}
{"reaction": "CP(C)c1ncccc1-c1ccc([N+](=O)[O-])cc1 + ClCl (chlorine) -> CP(C)c1ncccc1-c1ccc([N+](=O)[O-])cc1Cl + Cl (hydrogen chloride)", "type": "chlorination of the aromatic ring", "heat_of_reaction_kj_per_mol": -116, "delta_g_kj_per_mol": -113}
{"reaction": "CP(C)c1ncccc1-c1ccc([N+](=O)[O-])cc1 + ClCl (chlorine) -> CP(C)c1nccc(Cl)c1-c1ccc([N+](=O)[O-])cc1 + Cl (hydrogen chloride)", "type": "chlorination of the aromatic ring", "heat_of_reaction_kj_per_mol": -118, "delta_g_kj_per_mol": -115}
{"reaction": "CP(C)c1ncccc1Br + ClCl (chlorine) -> CP(CCl)c1ncccc1Br + Cl (hydrogen chloride)", "type": "chlorination of a saturated carbon", "heat_of_reaction_kj_per_mol": -118, "delta_g_kj_per_mol": -114}
{"reaction": "CP(C)c1ncccc1Br + O[N+](=O)[O-] (nitric acid) -> CP(C)c1nc([N+](=O)[O-])ccc1Br + O (water)", "type": "nitration of the aromatic ring with nitric acid", "heat_of_reaction_kj_per_mol": -125, "delta_g_kj_per_mol": -119}
{"reaction": "CS(=O)(=O)Oc1ccccn1 (2-methylsulfonyloxypyridine) + O[N+](=O)[O-] (nitric acid) -> CS(=O)(=O)Oc1cc([N+](=O)[O-])ccn1 + O (water)", "type": "nitration of the aromatic ring with nitric acid", "heat_of_reaction_kj_per_mol": -109, "delta_g_kj_per_mol": -103}
{"reaction": "CS(=O)(=O)Oc1ccccn1 (2-methylsulfonyloxypyridine) + O[N+](=O)[O-] (nitric acid) -> CS(=O)(=O)Oc1ccc([N+](=O)[O-])cn1 + O (water)", "type": "nitration of the aromatic ring with nitric acid", "heat_of_reaction_kj_per_mol": -113, "delta_g_kj_per_mol": -107}
{"reaction": "CS(=O)(=O)Oc1ncccc1O + O[N+](=O)[O-] (nitric acid) -> CS(=O)(=O)Oc1nc([N+](=O)[O-])ccc1O + O (water)", "type": "nitration of the aromatic ring with nitric acid", "heat_of_reaction_kj_per_mol": -120, "delta_g_kj_per_mol": -114}
{"reaction": "CS(=O)(=O)Oc1ncccc1O + O[N+](=O)[O-] (nitric acid) -> CS(=O)(=O)Oc1nccc([N+](=O)[O-])c1O + O (water)", "type": "nitration of the aromatic ring with nitric acid", "heat_of_reaction_kj_per_mol": -106, "delta_g_kj_per_mol": -99}